Conformers (calculated, gas phase, atoms numbered as in the SMILES, hydrogens last, ±0.004 eV)

CC(=O)Nc1cc(Cl)cc(Br)n1

conformer: shape | ΔE (eV)
1: C1-C2-N4-C5 -179°; C2-N4-C5-C6 -1° | 0.000
2: C1-C2-N4-C5 0°; C2-N4-C5-C6 180° | 0.165

CC(=O)Nc1cc(Cl)ccc1Cc1cnn(C(=O)O)n1

1: C1-C2-N4-C5 178°; C2-N4-C5-C6 -20°; C10-C11-C12-C13 -107°; C11-C12-C13-C14 87°; N15-N16-C17-O18 -178°; hydrogen bond N4-H···N20 2.03 Å; hydrogen bond O19-H···N15 2.02 Å | 0.000
2: C1-C2-N4-C5 176°; C2-N4-C5-C6 -22°; C10-C11-C12-C13 -106°; C11-C12-C13-C14 88°; N15-N16-C17-O18 -179°; hydrogen bond N4-H···N20 2.04 Å; hydrogen bond O19-H···N15 2.01 Å | 0.002
3: C1-C2-N4-C5 -178°; C2-N4-C5-C6 18°; C10-C11-C12-C13 107°; C11-C12-C13-C14 -88°; N15-N16-C17-O18 176°; hydrogen bond N4-H···N20 2.01 Å | 0.076
4: C1-C2-N4-C5 179°; C2-N4-C5-C6 -22°; C10-C11-C12-C13 -106°; C11-C12-C13-C14 90°; N15-N16-C17-O18 3°; hydrogen bond N4-H···N20 2.03 Å | 0.107
5: C1-C2-N4-C5 175°; C2-N4-C5-C6 -7°; C10-C11-C12-C13 -110°; C11-C12-C13-C14 68°; N15-N16-C17-O18 -1°; hydrogen bond N4-H···N20 2.23 Å; hydrogen bond O19-H···N20 2.00 Å | 0.124

CC(=O)Nc1cc(F)c(NN)s1

1: C1-C2-N4-C5 -178°; C2-N4-C5-C6 176°; C7-C9-N10-N11 107°; C9-N10-N11-H19 -28° | 0.000
2: C1-C2-N4-C5 -178°; C2-N4-C5-C6 -5°; C7-C9-N10-N11 139°; C9-N10-N11-H19 157° | 0.069
3: C1-C2-N4-C5 4°; C2-N4-C5-C6 -83°; C7-C9-N10-N11 153°; C9-N10-N11-H19 151° | 0.071
4: C1-C2-N4-C5 -3°; C2-N4-C5-C6 91°; C7-C9-N10-N11 157°; C9-N10-N11-H19 151° | 0.074

CC(=O)Nc1cc(F)cc(CC[C@@]2(B(O)O)CC[C@H]2P(C)C)n1

1: C1-C2-N4-C5 -176°; C2-N4-C5-C6 3°; C9-C10-C11-C12 113°; C10-C11-C12-C13 66°; C11-C12-C13-B14 -78° | 0.000
2: C1-C2-N4-C5 179°; C2-N4-C5-C6 -2°; C9-C10-C11-C12 117°; C10-C11-C12-C13 -69°; C11-C12-C13-B14 58° | 0.077
3: C1-C2-N4-C5 178°; C2-N4-C5-C6 -1°; C9-C10-C11-C12 99°; C10-C11-C12-C13 61°; C11-C12-C13-B14 -73° | 0.121
4: C1-C2-N4-C5 178°; C2-N4-C5-C6 0°; C9-C10-C11-C12 -90°; C10-C11-C12-C13 170°; C11-C12-C13-B14 60° | 0.230
5: C1-C2-N4-C5 -5°; C2-N4-C5-C6 161°; C9-C10-C11-C12 177°; C10-C11-C12-C13 -77°; C11-C12-C13-B14 47° | 0.360